**Isomers, calculated (gas phase, 298.15 K)**

C7H13NO2S (±0.5 kcal/mol):

{"isomer": "ON[C@@H]1CC[C@@H](S)[C@@H]2CO[C@@H]21", "enthalpy_above_the_lowest_of_these_kcal_per_mol": 77.7}
{"isomer": "C=CC/N=C(\\C[S@@](C)=O)OC", "enthalpy_above_the_lowest_of_these_kcal_per_mol": 65.7}
{"isomer": "CS(=O)(=O)C/C=N/CC1CC1", "enthalpy_above_the_lowest_of_these_kcal_per_mol": 57.7}
{"isomer": "C/N=C(/CS(C)(=O)=O)C1CC1", "enthalpy_above_the_lowest_of_these_kcal_per_mol": 56.8}
{"isomer": "C=CCC(=O)N(C)C[S@@](C)=O", "enthalpy_above_the_lowest_of_these_kcal_per_mol": 47.0}
{"isomer": "CS(=O)(=O)[C@@H]1C[C@H]2CC[C@H]2N1", "enthalpy_above_the_lowest_of_these_kcal_per_mol": 44.4}
{"isomer": "CSCC(=O)C(=O)CN(C)C", "enthalpy_above_the_lowest_of_these_kcal_per_mol": 41.2}
{"isomer": "C=C[C@@H](CN)OC(=O)CSC", "enthalpy_above_the_lowest_of_these_kcal_per_mol": 30.9}
{"isomer": "CC(=O)CC(=O)SCN(C)C", "enthalpy_above_the_lowest_of_these_kcal_per_mol": 27.5}
{"isomer": "CSN1CC[C@@H](CO)CC1=O", "enthalpy_above_the_lowest_of_these_kcal_per_mol": 21.9}
{"isomer": "CC(=O)N[C@@H]1CCC[C@@H](S)O1", "enthalpy_above_the_lowest_of_these_kcal_per_mol": 9.0}
{"isomer": "CS[C@@H]1CN(C(=O)O)C[C@H]1C", "enthalpy_above_the_lowest_of_these_kcal_per_mol": 0.0}

C5H9BrO (±0.17 kcal/mol):

{"isomer": "COC/C=C\\CBr", "enthalpy_above_the_lowest_of_these_kcal_per_mol": 1.5}
{"isomer": "COC/C=C/CBr", "enthalpy_above_the_lowest_of_these_kcal_per_mol": 0.0}